Conformers, calculated (isolated molecules, atoms numbered as in the SMILES, hydrogens last, ±0.1 kcal/mol):

CN(c1cnc2c(c1)CCCN2)c1cccc2ncccc12:

| conformer | shape | energy above the lowest (kcal/mol) |
| --- | --- | --- |
| 1 | C1-N2-C3-C4 72°; C1-N2-C13-C14 15° | 0.00 |
| 2 | C1-N2-C3-C4 69°; C1-N2-C13-C14 15° | 0.06 |
| 3 | C1-N2-C3-C4 111°; C1-N2-C13-C14 -17° | 0.57 |
| 4 | C1-N2-C3-C4 -2°; C1-N2-C13-C14 100° | 0.58 |
| 5 | C1-N2-C3-C4 168°; C1-N2-C13-C14 102° | 1.25 |

N[C@@](O)(CC1CC1)c1ccc(Cl)cc1:

| conformer | shape | energy above the lowest (kcal/mol) |
| --- | --- | --- |
| 1 | H15-N1-C2-O3 -54°; N1-C2-O3-H17 155°; N1-C2-C4-C5 -177°; C2-C4-C5-C6 158°; N1-C2-C8-C9 -51° | 0.00 |
| 2 | H15-N1-C2-O3 -52°; N1-C2-O3-H17 -67°; N1-C2-C4-C5 63°; C2-C4-C5-C6 158°; N1-C2-C8-C9 -24° | 0.23 |
| 3 | H15-N1-C2-O3 57°; N1-C2-O3-H17 75°; N1-C2-C4-C5 -62°; C2-C4-C5-C6 -84°; N1-C2-C8-C9 140° | 0.43 |
| 4 | H15-N1-C2-O3 -54°; N1-C2-O3-H17 -64°; N1-C2-C4-C5 174°; C2-C4-C5-C6 152°; N1-C2-C8-C9 -34° | 1.01 |
| 5 | H15-N1-C2-O3 -65°; N1-C2-O3-H17 71°; N1-C2-C4-C5 61°; C2-C4-C5-C6 159°; N1-C2-C8-C9 155° | 1.04 |

C[C@@H]1C[C@H]1/C=N/c1ccc(C(F)F)cn1:

| conformer | shape | energy above the lowest (kcal/mol) |
| --- | --- | --- |
| 1 | C3-C4-C5-N6 -149°; C5-N6-C7-C8 151°; C9-C10-C11-F12 -35° | 0.00 |
| 2 | C3-C4-C5-N6 -149°; C5-N6-C7-C8 -158°; C9-C10-C11-F12 119° | 0.14 |
| 3 | C3-C4-C5-N6 27°; C5-N6-C7-C8 -163°; C9-C10-C11-F12 33° | 0.17 |
| 4 | C3-C4-C5-N6 26°; C5-N6-C7-C8 -167°; C9-C10-C11-F12 138° | 0.26 |

CN(C(N)=O)C(=O)c1cnccc1C(C)(C)CC#N:

| conformer | shape | energy above the lowest (kcal/mol) |
| --- | --- | --- |
| 1 | C1-N2-C3-N4 -175°; N2-C3-N4-H23 -6°; C1-N2-C6-O7 175°; N2-C6-C8-C9 -66°; C12-C13-C14-C15 22°; hydrogen bond N4-H···O7 1.83 Å | 0.00 |
| 2 | C1-N2-C3-N4 177°; N2-C3-N4-H23 -2°; C1-N2-C6-O7 -173°; N2-C6-C8-C9 69°; C12-C13-C14-C15 -15°; hydrogen bond N4-H···O7 1.85 Å | 0.04 |
| 3 | C1-N2-C3-N4 176°; N2-C3-N4-H23 177°; C1-N2-C6-O7 -173°; N2-C6-C8-C9 72°; C12-C13-C14-C15 -141°; hydrogen bond N4-H···O7 1.84 Å | 0.95 |

O=S(=O)(N[C@@H]1CCC[C@@H](C(F)(F)/C=N/O)C1)[C@@H]1CCCNCOC1:

| conformer | shape | energy above the lowest (kcal/mol) |
| --- | --- | --- |
| 1 | O1-S2-N4-C5 -5°; S2-N4-C5-C6 -160°; C8-C9-C10-F11 74°; C9-C10-C13-N14 11°; C13-N14-O15-H35 174°; N4 on C5 axial; C10 on C9 equatorial; hydrogen bond O15-H···O3 2.19 Å | 0.00 |
| 2 | O1-S2-N4-C5 -14°; S2-N4-C5-C6 -72°; C8-C9-C10-F11 -59°; C9-C10-C13-N14 1°; C13-N14-O15-H35 180°; N4 on C5 axial; C10 on C9 equatorial | 1.08 |
| 3 | O1-S2-N4-C5 3°; S2-N4-C5-C6 -83°; C8-C9-C10-F11 -173°; C9-C10-C13-N14 -95°; C13-N14-O15-H35 178°; N4 on C5 axial; C10 on C9 equatorial | 3.02 |
| 4 | O1-S2-N4-C5 -5°; S2-N4-C5-C6 -160°; C8-C9-C10-F11 62°; C9-C10-C13-N14 -110°; C13-N14-O15-H35 -179°; N4 on C5 axial; C10 on C9 equatorial | 3.05 |
| 5 | O1-S2-N4-C5 -140°; S2-N4-C5-C6 -156°; C8-C9-C10-F11 -172°; C9-C10-C13-N14 -3°; C13-N14-O15-H35 -180°; N4 on C5 axial; C10 on C9 equatorial | 3.99 |

O=S(=O)(N[C@@H]1CCC[C@H](C(F)(F)/C=N/O)C1)[C@@H]1CCCNCOC1:

| conformer | shape | energy above the lowest (kcal/mol) |
| --- | --- | --- |
| 1 | O1-S2-N4-C5 33°; S2-N4-C5-C6 -109°; C8-C9-C10-F11 -172°; C9-C10-C13-N14 17°; C13-N14-O15-H35 180°; N4 on C5 equatorial; C10 on C9 equatorial | 0.00 |
| 2 | O1-S2-N4-C5 -153°; S2-N4-C5-C6 -150°; C8-C9-C10-F11 -172°; C9-C10-C13-N14 16°; C13-N14-O15-H35 -179°; N4 on C5 equatorial; C10 on C9 equatorial | 0.26 |
| 3 | O1-S2-N4-C5 18°; S2-N4-C5-C6 -86°; C8-C9-C10-F11 -67°; C9-C10-C13-N14 -15°; C13-N14-O15-H35 179°; N4 on C5 equatorial; C10 on C9 equatorial | 0.43 |
| 4 | O1-S2-N4-C5 167°; S2-N4-C5-C6 177°; C8-C9-C10-F11 -61°; C9-C10-C13-N14 106°; C13-N14-O15-H35 179°; N4 on C5 equatorial; C10 on C9 equatorial | 3.19 |
| 5 | O1-S2-N4-C5 -152°; S2-N4-C5-C6 -152°; C8-C9-C10-F11 -170°; C9-C10-C13-N14 11°; C13-N14-O15-H35 -180° | 4.80 |